## Interaction energies of O=CC/C=C/F and Nc1ccccc1, C···C (calculated, isolated molecules, molecules kept rigid in the shapes that they have in contact, zero with the same shapes far apart, from a machine-learned potential, ±0.4 kJ/mol)

| distance (Å) | energy (kJ/mol) |
| --- | --- |
| 2.67 | -19 |
| 2.87 | -31 |
| 3.07 | -34 |
| 3.27 | -32 |
| 3.47 | -29 |
| 3.77 | -23 |
| 4.07 | -18 |
| 4.57 | -11 |
| 5.07 | -7 |
| 6.07 | -4 |
| 7.07 | -2 |
| 9.07 | -1 |